Calculated bonds broken and formed (gas phase, 298.15 K, bond dissociation enthalpies in kcal/mol, ±0.5 kcal/mol)

Fc1ccc(C(F)F)o1 + F (hydrogen fluoride) -> FF (fluorine) + FC(F)c1ccco1 (2-difluoromethylfuran)
Broken: F-C in Fc1ccc(C(F)F)o1 130.6, F-H in F (hydrogen fluoride) 136.3
Formed: F-F in FF (fluorine) 38.3, C-H in FC(F)c1ccco1 (2-difluoromethylfuran) 120.1
ΔH = 266.9 - 158.4 = 108.5 kcal/mol

CCOC(=O)NCC#N + BrBr (bromine) -> N#CCNC(=O)OCBr + CBr (bromomethane)
Broken: C-C in CCOC(=O)NCC#N 90.9, Br-Br in BrBr (bromine) 46.0
Formed: C-Br in N#CCNC(=O)OCBr 68.4, C-Br in CBr (bromomethane) 70.2
ΔH = 136.9 - 138.6 = -1.7 kcal/mol

CCC1CC(N)C(=O)O1 + O (water) -> NC1CC(CCO)OC1=O + [H][H] (hydrogen)
Broken: C-H in CCC1CC(N)C(=O)O1 101.9, O-H in O (water) 118.6
Formed: C-O in NC1CC(CCO)OC1=O 95.0, H-H in [H][H] (hydrogen) 104.1
ΔH = 220.5 - 199.1 = 21.4 kcal/mol